**Geometry of C#C[C@](C)(CN(c1coc(F)n1)[C@@]1(C(=C)O)NCCO1)OCCO, C15H20FN3O5 (calculated, gas phase, Å, at the energy minimum)**

44
C#C[C@](C)(CN(c1coc(F)n1)[C@@]1(C(=C)O)NCCO1)OCCO C15H20FN3O5
C 0.04 -2.33 2.28
C -0.17 -1.15 2.13
C -0.45 0.28 1.94
C -1.48 0.74 2.98
C -1.01 0.53 0.54
N -0.11 0.10 -0.54
C 0.67 1.13 -1.08
C 0.36 2.00 -2.07
O 1.47 2.78 -2.31
C 2.36 2.32 -1.43
F 3.51 2.92 -1.44
N 1.99 1.37 -0.67
C -0.72 -0.78 -1.52
C 0.28 -1.09 -2.63
C -0.00 -1.00 -3.93
O 1.48 -1.54 -2.19
N -1.11 -2.04 -0.92
C -2.29 -2.45 -1.65
C -2.97 -1.14 -2.02
O -1.90 -0.19 -2.08
O 0.72 1.07 2.01
C 1.54 0.91 3.15
C 2.91 1.44 2.78
O 3.51 0.67 1.77
H 0.23 -3.37 2.40
H -1.68 1.81 2.83
H -1.10 0.59 3.99
H -2.41 0.18 2.88
H -1.19 1.60 0.45
H -1.97 0.03 0.44
H -0.50 2.15 -2.70
H -0.95 -0.60 -4.24
H 0.73 -1.30 -4.66
H 1.44 -1.64 -1.23
H -1.28 -1.93 0.07
H -1.99 -2.99 -2.55
H -2.92 -3.10 -1.04
H -3.69 -0.82 -1.27
H -3.47 -1.17 -2.99
H 1.13 1.46 4.00
H 1.63 -0.15 3.42
H 3.56 1.40 3.65
H 2.81 2.49 2.48
H 2.99 0.79 0.96

Rotational constants (GHz): 0.302, 0.237, 0.165